## Reaction enthalpies from bond strengths, calculated (gas phase, 298.15 K, bond dissociation enthalpies in kcal/mol, machine-learned potential, ±0.6 kcal/mol)

CC(=O)c1cccc(OCC(C)C)c1 + hydrogen chloride, Cl → CC(C)CCl + CC(=O)c1cccc(O)c1; broken C-O in CC(=O)c1cccc(OCC(C)C)c1 69.4, Cl-H in hydrogen chloride, Cl 103.0; formed C-Cl in CC(C)CCl 85.5, O-H in CC(=O)c1cccc(O)c1 88.7; ΔH 172.4 - 174.2 = -1.8 kcal/mol